# Conformers (computed, gas phase, atoms numbered as in the SMILES, hydrogens last, ±0.1 kcal/mol)

## CN(C)C[C@]12CNC[C@]1(C)CCOC2

conformer	shape	relative energy (kcal/mol)
1	C1-N2-C4-C5 123°; N2-C4-C5-C6 -68°; C4 on C5 axial; C6 on C5 equatorial; C8 on C9 equatorial; C10 on C9 axial	0.00
2	C1-N2-C4-C5 -164°; N2-C4-C5-C6 -94°; C4 on C5 axial; C6 on C5 equatorial; C8 on C9 equatorial; C10 on C9 axial	2.85
3	C1-N2-C4-C5 -83°; N2-C4-C5-C6 70°; C4 on C5 axial; C6 on C5 equatorial; C8 on C9 equatorial; C10 on C9 axial	3.05
4	C1-N2-C4-C5 127°; N2-C4-C5-C6 40°; C4 on C5 axial; C6 on C5 equatorial; C8 on C9 equatorial; C10 on C9 axial	4.04
5	C1-N2-C4-C5 -84°; N2-C4-C5-C6 -88°; C4 on C5 axial; C6 on C5 equatorial; C8 on C9 equatorial; C10 on C9 axial	5.19

## CN(C)C[C@H]1C[C@](C)(C(N)=O)CC[C@H]1O

conformer	shape	relative energy (kcal/mol)
1	C1-N2-C4-C5 95°; N2-C4-C5-C6 -66°; C6-C7-C9-N10 -157°; C7-C9-N10-H30 -171°; C13-C14-O15-H37 158°; C4 on C5 equatorial; C8 on C7 equatorial; C9 on C7 axial; O15 on C14 axial; hydrogen bond O15-H···N2 1.91 Å	0.00
2	C1-N2-C4-C5 171°; N2-C4-C5-C6 -163°; C6-C7-C9-N10 41°; C7-C9-N10-H30 11°; C13-C14-O15-H37 -163°; C4 on C5 equatorial; C8 on C7 equatorial; C9 on C7 axial; O15 on C14 axial	0.64
3	C1-N2-C4-C5 61°; N2-C4-C5-C6 54°; C6-C7-C9-N10 -165°; C7-C9-N10-H30 -169°; C13-C14-O15-H37 -174°; C4 on C5 equatorial; C8 on C7 equatorial; C9 on C7 axial; O15 on C14 axial	1.89
4	C1-N2-C4-C5 165°; N2-C4-C5-C6 177°; C6-C7-C9-N10 41°; C7-C9-N10-H30 169°; C13-C14-O15-H37 -65°; C4 on C5 equatorial; C8 on C7 equatorial; C9 on C7 axial; O15 on C14 axial	2.13
5	C1-N2-C4-C5 162°; N2-C4-C5-C6 173°; C6-C7-C9-N10 -162°; C7-C9-N10-H30 -9°; C13-C14-O15-H37 -72°; C4 on C5 equatorial; C8 on C7 equatorial; C9 on C7 axial; O15 on C14 axial	2.21